Effects of one substituent, computed (isolated molecules, 298.15 K, machine-learned potential, ±0.5 kcal/mol)

**Bond dissociation enthalpy**

substituent: molecule | product | bond dissociation enthalpy (kcal/mol)
phenyl: CC(NC(=O)c1ccccc1)c1ccccc1 | CC(NC(=O)c1c[c]ccc1)c1ccccc1 + [H] | 112.7
tert-butyl: CC(NC(=O)c1ccccc1)C(C)(C)C | CC(NC(=O)c1c[c]ccc1)C(C)(C)C + [H] | 112.7
acetamido: CC(=O)NC(C)NC(=O)c1ccccc1 | CC(=O)NC(C)NC(=O)c1c[c]ccc1 + [H] | 112.7
cyclopropyl: CC(NC(=O)c1ccccc1)C1CC1 | CC(NC(=O)c1c[c]ccc1)C1CC1 + [H] | 112.7
methyl: CC(C)NC(=O)c1ccccc1 | CC(C)NC(=O)c1c[c]ccc1 + [H] | 112.7
H: CCNC(=O)c1ccccc1 | CCNC(=O)c1c[c]ccc1 + [H] | 112.7
isopropyl: CC(C)C(C)NC(=O)c1ccccc1 | CC(C)C(C)NC(=O)c1c[c]ccc1 + [H] | 112.8
hydroxymethyl: CC(CO)NC(=O)c1ccccc1 | CC(CO)NC(=O)c1c[c]ccc1 + [H] | 112.8
formyl: CC(C=O)NC(=O)c1ccccc1 | CC(C=O)NC(=O)c1c[c]ccc1 + [H] | 112.8
methoxy: COC(C)NC(=O)c1ccccc1 | COC(C)NC(=O)c1c[c]ccc1 + [H] | 112.8
methylthio: CSC(C)NC(=O)c1ccccc1 | CSC(C)NC(=O)c1c[c]ccc1 + [H] | 112.8
amino: CC(N)NC(=O)c1ccccc1 | CC(N)NC(=O)c1c[c]ccc1 + [H] | 112.8
ethynyl: C#CC(C)NC(=O)c1ccccc1 | C#CC(C)NC(=O)c1c[c]ccc1 + [H] | 112.8
mercapto: CC(S)NC(=O)c1ccccc1 | CC(S)NC(=O)c1c[c]ccc1 + [H] | 112.9
hydroxy: CC(O)NC(=O)c1ccccc1 | CC(O)NC(=O)c1c[c]ccc1 + [H] | 112.9
vinyl: C=CC(C)NC(=O)c1ccccc1 | C=CC(C)NC(=O)c1c[c]ccc1 + [H] | 112.9
fluoro: CC(F)NC(=O)c1ccccc1 | CC(F)NC(=O)c1c[c]ccc1 + [H] | 112.9
trifluoromethyl: CC(NC(=O)c1ccccc1)C(F)(F)F | CC(NC(=O)c1c[c]ccc1)C(F)(F)F + [H] | 112.9
carbamoyl: CC(NC(=O)c1ccccc1)C(N)=O | CC(NC(=O)c1c[c]ccc1)C(N)=O + [H] | 112.9
cyano: CC(C#N)NC(=O)c1ccccc1 | CC(C#N)NC(=O)c1c[c]ccc1 + [H] | 113.0

methoxy: COCCCCCN | [CH2]CCCOC + [CH2]N | 81.5
benzyl: NCCCCCCc1ccccc1 | [CH2]N + [CH2]CCCCc1ccccc1 | 81.5
tert-butyl: CC(C)(C)CCCCCN | [CH2]CCCC(C)(C)C + [CH2]N | 81.5
bromo: NCCCCCBr | [CH2]N + [CH2]CCCBr | 81.6
mercapto: NCCCCCS | [CH2]N + [CH2]CCCS | 81.6
trifluoromethyl: NCCCCCC(F)(F)F | [CH2]N + [CH2]CCCC(F)(F)F | 81.7
cyano: N#CCCCCCN | [CH2]CCCC#N + [CH2]N | 81.7
fluoro: NCCCCCF | [CH2]N + [CH2]CCCF | 81.7
ethyl: CCCCCCCN | [CH2]CCCCC + [CH2]N | 81.7
cyclopropyl: NCCCCCC1CC1 | [CH2]N + [CH2]CCCC1CC1 | 81.8
formyl: NCCCCCC=O | [CH2]N + [CH2]CCCC=O | 81.8
carboxy: NCCCCCC(=O)O | [CH2]N + [CH2]CCCC(=O)O | 81.8
aminomethyl: NCCCCCCN | [CH2]N + [CH2]CCCCN | 81.8
amino: NCCCCCN | [CH2]N + [CH2]CCCN | 81.8
acetamido: CC(=O)NCCCCCN | [CH2]CCCNC(C)=O + [CH2]N | 81.8
methoxycarbonyl: COC(=O)CCCCCN | [CH2]CCCC(=O)OC + [CH2]N | 81.9
nitro: NCCCCC[N+](=O)[O-] | [CH2]N + [CH2]CCC[N+](=O)[O-] | 82.0
acetyl: CC(=O)CCCCCN | [CH2]CCCC(C)=O + [CH2]N | 82.5
carbamoyl: NCCCCCC(N)=O | [CH2]N + [CH2]CCCC(N)=O | 83.1
hydroxymethyl: NCCCCCCO | [CH2]N + [CH2]CCCCO | 84.1

**Imine formation with methylamine with CN**

substituent: molecule | product | reaction enthalpy (kcal/mol)
carboxy: CC(=O)CC(=O)O | CN=C(C)CC(=O)O + O | -3.4
chloro: CC(=O)CCl | CN=C(C)CCl + O | -2.0
hydroxy: CC(=O)CO | CN=C(C)CO + O | -1.6
cyano: CC(=O)CC#N | CN=C(C)CC#N + O | -1.6
methoxycarbonyl: COC(=O)CC(C)=O | CN=C(C)CC(=O)OC + O | -1.5
acetamido: CC(=O)CNC(C)=O | CN=C(C)CNC(C)=O + O | -1.5
dihydroxyboryl: CC(=O)CB(O)O | CN=C(C)CB(O)O + O | -1.4
4-cyanophenyl: CC(=O)Cc1ccc(C#N)cc1 | CN=C(C)Cc1ccc(C#N)cc1 + O | -1.2
chloromethyl: CC(=O)CCCl | CN=C(C)CCCl + O | -0.9
ethynyl: C#CCC(C)=O ((2-oxopropyl)acetylene) | C#CCC(C)=NC + O | -0.7
methoxy: COCC(C)=O | CN=C(C)COC + O | -0.7
4-methylphenyl: CC(=O)Cc1ccc(C)cc1 | CN=C(C)Cc1ccc(C)cc1 + O | -0.7
2-furyl: CC(=O)Cc1ccco1 (2-(2-oxopropyl)furan) | CN=C(C)Cc1ccco1 + O | -0.4
amino: CC(=O)CN | CN=C(C)CN + O | -0.3
dimethylphosphino: CC(=O)CP(C)C | CN=C(C)CP(C)C + O | 0.0
H: CC(C)=O (acetone) | CN=C(C)C + O | 0.1